# Isomers, computed (isolated molecules, 298.15 K)

## C5H6F3NO (±0.8 kJ/mol)

{"isomer": "C/N=C(/C=O)CC(F)(F)F", "relative_enthalpy_kj_per_mol": 0.0}
{"isomer": "C/N=C(\\C=O)CC(F)(F)F", "relative_enthalpy_kj_per_mol": 19.9}

## C5H7ClN2O3 (±0.9 kJ/mol)

{"isomer": "O=C(O)N1CC[C@]1(Cl)/C=N/O", "relative_enthalpy_kj_per_mol": 0.0}
{"isomer": "O=C(O)N1CC[C@]1(Cl)/C=N\\O", "relative_enthalpy_kj_per_mol": 5.2}

## C7H9F3O3S (±1 kJ/mol)

{"isomer": "CS(=O)(=O)CC(=O)/C=C/CC(F)(F)F", "relative_enthalpy_kj_per_mol": 0.0}
{"isomer": "CS(=O)(=O)CC(=O)/C=C\\CC(F)(F)F", "relative_enthalpy_kj_per_mol": 5.1}

## C13H12F4 (±1.1 kJ/mol)

{"isomer": "FC[C@H]1C[C@@H]1/C=C/c1ccc(C(F)(F)F)cc1", "relative_enthalpy_kj_per_mol": 0.0}
{"isomer": "FC[C@H]1C[C@@H]1/C=C\\c1ccc(C(F)(F)F)cc1", "relative_enthalpy_kj_per_mol": 2.6}
{"isomer": "FC[C@H]1C[C@H]1/C=C/c1ccc(C(F)(F)F)cc1", "relative_enthalpy_kj_per_mol": 4.0}
{"isomer": "FC[C@H]1C[C@H]1/C=C\\c1ccc(C(F)(F)F)cc1", "relative_enthalpy_kj_per_mol": 11.6}

## C10H17NO5 (±3 kJ/mol)

{"isomer": "CCC[C@H](OC(C)=O)C(=O)NCOC(C)=O", "relative_enthalpy_kj_per_mol": 0.0}
{"isomer": "C=C[C@]1([C@H](C)CO)[C@@H](COCO)[C@H]1[N+](=O)[O-]", "relative_enthalpy_kj_per_mol": 561.5}

## C11H17ClO (±1 kJ/mol)

{"isomer": "C=C[C@H](OC/C=C/CCl)C1CCC1", "relative_enthalpy_kj_per_mol": 0.0}
{"isomer": "C=C[C@H](OC/C=C\\CCl)C1CCC1", "relative_enthalpy_kj_per_mol": 4.4}